Computed effects of one substituent (gas phase, 298.15 K, machine-learned potential, ±0.5 kcal/mol)

Bond dissociation enthalpy:

| substituent | molecule | product | bond dissociation enthalpy (kcal/mol) |
| --- | --- | --- | --- |
| fluoro | CC(C)COC(=O)C(O)F | CC(C)COC(=O)C([O])F + [H] | 108.6 |
| methyl | CC(C)COC(=O)C(C)O | CC(C)COC(=O)C(C)[O] + [H] | 110.2 |
| carbamoyl | CC(C)COC(=O)C(O)C(N)=O | CC(C)COC(=O)C([O])C(N)=O + [H] | 110.4 |
| bromo | CC(C)COC(=O)C(O)Br | CC(C)COC(=O)C([O])Br + [H] | 110.7 |
| chloro | CC(C)COC(=O)C(O)Cl | CC(C)COC(=O)C([O])Cl + [H] | 110.9 |
| methoxycarbonyl | COC(=O)C(O)C(=O)OCC(C)C | COC(=O)C([O])C(=O)OCC(C)C + [H] | 111.4 |
| phenyl | CC(C)COC(=O)C(O)c1ccccc1 | CC(C)COC(=O)C([O])c1ccccc1 + [H] | 111.6 |
| ethynyl | C#CC(O)C(=O)OCC(C)C | C#CC([O])C(=O)OCC(C)C + [H] | 111.9 |

| substituent | molecule | product | bond dissociation enthalpy (kcal/mol) |
| --- | --- | --- | --- |
| dimethylphosphino | CSCOC(=O)OCP(C)C | [CH2]SC + CP(C)COC([O])=O | 80.3 |
| H | COC(=O)OCSC | COC([O])=O + [CH2]SC | 80.6 |
| 2-furyl | CSCOC(=O)OCc1ccco1 | [CH2]SC + [O]C(=O)OCc1ccco1 | 81.0 |
| phenoxy | CSCOC(=O)OCOc1ccccc1 | [CH2]SC + [O]C(=O)OCOc1ccccc1 | 81.2 |
| 2-thienyl | CSCOC(=O)OCc1cccs1 | [CH2]SC + [O]C(=O)OCc1cccs1 | 82.0 |
| chloromethyl | CSCOC(=O)OCCCl | [CH2]SC + [O]C(=O)OCCCl | 82.5 |
| bromo | CSCOC(=O)OCBr | [CH2]SC + [O]C(=O)OCBr | 82.8 |
| difluoromethyl | CSCOC(=O)OCC(F)F | [CH2]SC + [O]C(=O)OCC(F)F | 83.4 |

Proton affinity:

| substituent | molecule | product | proton affinity (kcal/mol) |
| --- | --- | --- | --- |
| carbamoyl | NC(=O)N1CCC(C(=O)O)CC1=O | NC(=O)N1CCC(C(=O)O)CC1=[OH+] | 216.1 |
| vinyl | C=CN1CCC(C(=O)O)CC1=O | C=CN1CCC(C(=O)O)CC1=[OH+] | 217.1 |
| H | O=C1CC(C(=O)O)CCN1 | O=C(O)C1CCNC(=[OH+])C1 | 218.2 |
| amino | NN1CCC(C(=O)O)CC1=O | NN1CCC(C(=O)O)CC1=[OH+] | 219.6 |
| methoxy | CON1CCC(C(=O)O)CC1=O | CON1CCC(C(=O)O)CC1=[OH+] | 221.3 |
| methyl | CN1CCC(C(=O)O)CC1=O | CN1CCC(C(=O)O)CC1=[OH+] | 221.9 |
| methoxycarbonyl | COC(=O)N1CCC(C(=O)O)CC1=O | COC(=O)N1CCC(C(=O)O)CC1=[OH+] | 223.9 |
| aminomethyl | NCN1CCC(C(=O)O)CC1=O | NCN1CCC(C(=O)O)CC1=[OH+] | 227.7 |